**Heats of reaction (calculated, gas phase, 298.15 K, from a machine-learned potential, ±0.6 kcal/mol)**

reaction	type	ΔH (kcal/mol)	ΔG (kcal/mol)
C#CCC(C)C + CN(C)C (trimethylamine) = C#CCC(C)CN(C)C + C (methane)	reverse of the exchange of groups with methane	-4.0	-2.6
C#CCC(CCl)CN(C)C + Cl (hydrogen chloride) = C#CCC(C)CN(C)C + ClCl (chlorine)	reverse of the chlorination of a saturated carbon	28.9	28.2
C=CCC(C)(Cl)CBr + Cl (hydrogen chloride) = C=CCC(C)CBr + ClCl (chlorine)	reverse of the chlorination of a saturated carbon	32.5	31.5
C=CC (propene) + CC(C)CBr = C=CCC(C)CBr + C (methane)	reverse of the exchange of groups with methane	-2.9	-0.8
CC(Br)CC(C)CC(=O)O = C=CCC(C)CC(=O)O + Br (hydrogen bromide)	reverse of the addition of hydrogen bromide to the C=C bond	19.3	7.7
C=C (ethylene) + CCC(C)CC(=O)O = C=CCC(C)CC(=O)O + C (methane)	reverse of the exchange of groups with methane	-5.9	-5.1